Reaction enthalpies from bond strengths, calculated (gas phase, 298.15 K, bond dissociation enthalpies in kcal/mol, from a machine-learned potential, ±0.7 kcal/mol)

C[Si](C)(C)c1c2cc(O)ccc2cn1CBr + CCl (chloromethane) -> C (methane) + C[Si](C)(C)c1c2cc(O)ccc2cn1C(Cl)Br: ΔH 0.0 kcal/mol
  broken: H-C in C[Si](C)(C)c1c2cc(O)ccc2cn1CBr 95.1, C-Cl in CCl (chloromethane) 83.6
  formed: H-C in C (methane) 104.7, C-Cl in C[Si](C)(C)c1c2cc(O)ccc2cn1C(Cl)Br 74.0